Calculated reaction enthalpies from bond strengths (gas phase, 298.15 K, bond dissociation enthalpies in kJ/mol, machine-learned potential, ±3 kJ/mol):

CCc1ccc2cccc(C=O)c2c1 + hydrogen peroxide (OO) → O=Cc1cccc2ccc(O)cc12 + ethanol (CCO); broken C-C in CCc1ccc2cccc(C=O)c2c1 429.5, O-O in hydrogen peroxide (OO) 209.5; formed C-O in O=Cc1cccc2ccc(O)cc12 472.7, C-O in ethanol (CCO) 392.7; ΔH 639.0 - 865.4 = -226.4 kJ/mol